# Calculated isomers (isolated molecules, 298.15 K)

## C10H13N (±0.009 eV)

isomer: relative enthalpy (eV)
C[C@@H]1C[C@H]1c1ccc(N)cc1: 0.000
C[C@@H]1C[C@@H]1c1ccc(N)cc1: 0.033

## C12H17Br (±0.02 eV)

CC(C)C[C@@H](Br)Cc1ccccc1: 0.087
CC(C)[C@@H](Br)CCc1ccccc1: 0.065
Cc1ccc(C[C@@H](Br)C(C)C)cc1: 0.000
Cc1ccc([C@@H](Br)CC(C)C)cc1: 0.040

## C4HF3N2O3S (±0.02 eV)

O=C(S)c1nonc1OC(F)(F)F: 0.000
O=[N+]([O-])c1ncsc1OC(F)(F)F: 0.819

## C12H10N4O3 (±0.04 eV)

C#C[C@@H](O)c1c([N+](=O)[O-])cnn1Cc1cccnc1: 5.654
Nc1nncc(C(=O)Nc2ccccc2)c1C(=O)O: 0.000
NC(=O)c1cc2c(cc1OC(=O)n1cncn1)CC2: 0.835